Calculated positions (Å), relaxed positions (Å), forces (eV/Å, ±0.009) and work on the way back, half of force times distance (eV), distorted molecules. Atoms in the order of the SMILES, hydrogens last

## CC(=C=O)Cc1ccncc1

| atom | x (Å) | y (Å) | z (Å) | x0 (Å) | y0 (Å) | z0 (Å) | Fx (eV/Å) | Fy (eV/Å) | Fz (eV/Å) | work (eV) |
| --- | --- | --- | --- | --- | --- | --- | --- | --- | --- | --- |
| C1 | -0.966 | -0.591 | -2.062 | -1.037 | -0.578 | -2.112 | 1.735 | -2.187 | -1.183 | -0.046 |
| C2 | -1.518 | 0.378 | -1.193 | -1.535 | 0.382 | -1.065 | -3.341 | 3.562 | 5.922 | 0.415 |
| C3 | -2.879 | 0.481 | -0.680 | -2.817 | 0.471 | -0.790 | 55.317 | -9.685 | -9.870 | 2.306 |
| O4 | -3.789 | 0.625 | -0.563 | -3.954 | 0.557 | -0.542 | -52.328 | 8.580 | 7.643 | 4.106 |
| C5 | -0.540 | 1.125 | -0.233 | -0.552 | 1.241 | -0.309 | -0.204 | 3.266 | -6.131 | 0.424 |
| C6 | 0.434 | 0.326 | 0.465 | 0.436 | 0.427 | 0.493 | 1.911 | 4.714 | -1.345 | 0.221 |
| C7 | -0.045 | -0.517 | 1.267 | 0.012 | -0.577 | 1.360 | 3.483 | -6.939 | 6.602 | 0.614 |
| C8 | 0.907 | -1.372 | 2.208 | 0.955 | -1.287 | 2.089 | 1.175 | 12.722 | -9.601 | 1.140 |
| N9 | 2.170 | -1.101 | 2.126 | 2.273 | -1.075 | 2.009 | 1.600 | 1.302 | -1.746 | 0.201 |
| C10 | 2.558 | -0.104 | 1.190 | 2.672 | -0.116 | 1.172 | 6.684 | -1.446 | 3.040 | 0.362 |
| C11 | 1.798 | 0.751 | 0.552 | 1.804 | 0.652 | 0.403 | -1.461 | -0.035 | -3.782 | 0.279 |
| H12 | -1.833 | -1.135 | -2.411 | -1.854 | -1.121 | -2.581 | 0.251 | -0.422 | -1.052 | 0.084 |
| H13 | -0.276 | -1.395 | -1.550 | -0.356 | -1.306 | -1.669 | -1.019 | 1.520 | -0.894 | 0.162 |
| H14 | -0.366 | -0.034 | -2.877 | -0.495 | -0.041 | -2.891 | -0.903 | -1.254 | 0.917 | 0.056 |
| H15 | -0.055 | 1.822 | -1.144 | -0.003 | 1.869 | -1.014 | 0.008 | -1.650 | 2.184 | 0.103 |
| H16 | -0.885 | 1.996 | 0.315 | -1.086 | 1.915 | 0.364 | -0.756 | -0.426 | 0.581 | 0.107 |
| H17 | -0.988 | -0.732 | 1.450 | -1.041 | -0.807 | 1.461 | -4.504 | -0.775 | 0.016 | 0.149 |
| H18 | 0.791 | -2.118 | 2.671 | 0.642 | -2.067 | 2.770 | -3.221 | -10.128 | 6.841 | 0.320 |
| H19 | 3.999 | 0.034 | 1.092 | 3.740 | 0.047 | 1.110 | -4.625 | -0.453 | 0.406 | 0.600 |
| H20 | 2.107 | 1.377 | -0.325 | 2.196 | 1.414 | -0.258 | 0.198 | -0.267 | 1.449 | 0.052 |

Sum of the work: 11.656 eV. Energy above the relaxed shape: 10.772 eV

## FC(F)[C@H]1CC[C@@H]1Br

| atom | x (Å) | y (Å) | z (Å) | x0 (Å) | y0 (Å) | z0 (Å) | Fx (eV/Å) | Fy (eV/Å) | Fz (eV/Å) | work (eV) |
| --- | --- | --- | --- | --- | --- | --- | --- | --- | --- | --- |
| F1 | 1.333 | -1.821 | 0.414 | 1.371 | -1.861 | 0.339 | 0.130 | -0.506 | -0.703 | 0.039 |
| C2 | 1.621 | -0.749 | -0.360 | 1.639 | -0.730 | -0.371 | -1.233 | 2.511 | 0.307 | 0.011 |
| F3 | 1.934 | -1.038 | -1.631 | 1.900 | -1.118 | -1.648 | -0.204 | -1.180 | -0.490 | 0.055 |
| C4 | 0.386 | 0.231 | -0.362 | 0.458 | 0.190 | -0.353 | 4.417 | -0.756 | -0.693 | 0.171 |
| C5 | -0.908 | -0.387 | -0.745 | -0.935 | -0.355 | -0.746 | -1.633 | 0.072 | 0.920 | 0.023 |
| C6 | -1.547 | 0.512 | 0.354 | -1.540 | 0.532 | 0.369 | 0.232 | -0.249 | 1.380 | 0.009 |
| C7 | -0.112 | 0.535 | 1.009 | -0.148 | 0.549 | 1.008 | -1.797 | 1.026 | 0.714 | 0.039 |
| Br8 | 0.475 | 2.247 | 1.914 | 0.465 | 2.170 | 1.867 | -0.295 | -1.229 | -0.573 | 0.062 |
| H9 | 2.493 | -0.272 | 0.033 | 2.545 | -0.288 | 0.043 | 0.539 | 0.216 | 0.644 | 0.016 |
| H10 | 0.720 | 1.141 | -0.939 | 0.700 | 1.091 | -0.916 | -0.701 | -0.901 | 0.531 | 0.036 |
| H11 | -1.318 | -0.115 | -1.674 | -1.261 | -0.171 | -1.765 | -0.161 | -0.198 | -1.422 | 0.066 |
| H12 | -0.994 | -1.468 | -0.531 | -1.021 | -1.415 | -0.517 | 0.155 | 0.668 | -0.140 | 0.015 |
| H13 | -2.375 | 0.152 | 0.964 | -2.354 | 0.135 | 0.969 | 0.133 | -0.168 | -0.009 | 0.003 |
| H14 | -1.816 | 1.494 | -0.004 | -1.804 | 1.517 | -0.010 | 0.105 | 0.190 | -0.346 | 0.004 |
| H15 | -0.025 | -0.300 | 1.715 | -0.014 | -0.248 | 1.732 | 0.314 | 0.505 | -0.120 | 0.014 |

Sum of the work: 0.561 eV. Energy above the relaxed shape: 0.571 eV